Computed proton affinities (gas phase, 298.15 K, from a machine-learned potential, ±1.8 kJ/mol):

**CC(=O)OCCOO**

{"ion_formed": "CC(=[OH+])OCCOO", "atom": "O", "proton_affinity_kj_per_mol": 838}
{"ion_formed": "CC(=O)[OH+]CCOO", "atom": "O", "proton_affinity_kj_per_mol": 760}

**CC(Br)OO**

{"ion_formed": "CC(Br)[OH+]O", "atom": "O", "proton_affinity_kj_per_mol": 708}
{"ion_formed": "CC(Br)O[OH2+]", "atom": "O", "proton_affinity_kj_per_mol": 706}

**CC(C#N)OO**

{"ion_formed": "CC(C#[NH+])OO", "atom": "N", "proton_affinity_kj_per_mol": 780}
{"ion_formed": "CC(C#N)[OH+]O", "atom": "O", "proton_affinity_kj_per_mol": 683}
{"ion_formed": "CC(C#N)O[OH2+]", "atom": "O", "proton_affinity_kj_per_mol": 681}

**CC(C)(C)CCOO**

{"ion_formed": "CC(C)(C)CC[OH+]O", "atom": "O", "proton_affinity_kj_per_mol": 779}
{"ion_formed": "CC(C)(C)CCO[OH2+]", "atom": "O", "proton_affinity_kj_per_mol": 737}

**CC(C=O)OO**

{"ion_formed": "CC(C=[OH+])OO", "atom": "O", "proton_affinity_kj_per_mol": 792}

**CC(CC#N)OO**

{"ion_formed": "CC(CC#[NH+])OO", "atom": "N", "proton_affinity_kj_per_mol": 802}
{"ion_formed": "CC(CC#N)O[OH2+]", "atom": "O", "proton_affinity_kj_per_mol": 741}
{"ion_formed": "CC(CC#N)[OH+]O", "atom": "O", "proton_affinity_kj_per_mol": 735}

**CC(CC(=O)O)OO**

{"ion_formed": "CC(CC(O)=[OH+])OO", "atom": "O", "proton_affinity_kj_per_mol": 842}
{"ion_formed": "CC(CC(=O)[OH2+])OO", "atom": "O", "proton_affinity_kj_per_mol": 771}

**CC(F)OO**

{"ion_formed": "CC(F)[OH+]O", "atom": "O", "proton_affinity_kj_per_mol": 699}
{"ion_formed": "CC(F)O[OH2+]", "atom": "O", "proton_affinity_kj_per_mol": 681}

**CC(N)OO**

{"ion_formed": "CC([NH3+])OO", "atom": "N", "proton_affinity_kj_per_mol": 895}

**CC(OO)C(C)(C)C**

{"ion_formed": "CC([OH+]O)C(C)(C)C", "atom": "O", "proton_affinity_kj_per_mol": 788}
{"ion_formed": "CC(O[OH2+])C(C)(C)C", "atom": "O", "proton_affinity_kj_per_mol": 744}

**CC(OO)C(N)=O**

{"ion_formed": "CC(OO)C(N)=[OH+]", "atom": "O", "proton_affinity_kj_per_mol": 874}

**CC(OO)C1CO1**

{"ion_formed": "CC(OO)C1C[OH+]1", "atom": "O", "proton_affinity_kj_per_mol": 830}